# Electron affinities of radicals (calculated, gas phase, 298.15 K, from a machine-learned potential, ±2 kJ/mol)

| radical | anion | electron affinity (kJ/mol) |
| --- | --- | --- |
| [O]OCC(O)CCc1ccccc1 | [O-]OCC(O)CCc1ccccc1 | 210 |
| [N-]=[N+]=CCC(O)[CH]C(=O)O | [N-]=[N+]=CCC(O)[CH-]C(=O)O | 231 |
| [N-]=[N+]=NC(=O)CC(O)[CH]C(=O)O | [N-]=[N+]=NC(=O)CC(O)[CH-]C(=O)O | 233 |
| [O]C(CCc1ccccc1)COO | [O-]C(CCc1ccccc1)COO | 249 |
| [N-]=[N+]=NC(=O)[CH]C(O)CC(=O)O | [N-]=[N+]=NC(=O)[CH-]C(O)CC(=O)O | 300 |
| [N-]=[N+]=NC(=O)CC(O)CC([O])=O | [N-]=[N+]=NC(=O)CC(O)CC(=O)[O-] | 395 |
| [N-]=[N+]=CCC(O)CC([O])=O | [N-]=[N+]=CCC(O)CC(=O)[O-] | 396 |